## Tautomeric equilibria, computed (gas phase, 298.15 K, ±0.4 kcal/mol)

tautomer A: tautomer B | ΔH (A to B) (kcal/mol) | ΔG (A to B) (kcal/mol)
O=C(O)Cc1c[nH]cn1: O=C(O)Cc1cnc[nH]1 | 0.9 | 0.5
OC(O)=Cc1c[nH]cn1: O=C(O)Cc1cnc[nH]1 | -12.9 | -13.6
OC(O)=Cc1cnc[nH]1: O=C(O)Cc1cnc[nH]1 | -21.2 | -20.9
O=CC1C=NC=N1: O=Cc1cnc[nH]1 | -24.6 | -23.8
OC=C1C=NC=N1: O=Cc1cnc[nH]1 | -16.2 | -16.4
O=Cc1c[nH]cn1: O=Cc1cnc[nH]1 | -1.7 | -1.6